**Bonds broken and formed (calculated, gas phase, 298.15 K, bond dissociation enthalpies in kcal/mol, machine-learned potential, ±0.6 kcal/mol)**

NCc1ccc2ccc(C(F)(F)F)nc2c1 + ClCl → NCc1cc2nc(C(F)(F)F)ccc2cc1Cl + Cl: ΔH -28.8 kcal/mol
  broken: C-H in NCc1ccc2ccc(C(F)(F)F)nc2c1 113.5, Cl-Cl in ClCl 57.8
  formed: C-Cl in NCc1cc2nc(C(F)(F)F)ccc2cc1Cl 97.1, H-Cl in Cl 103.0

C=CC1CCC(C(C)C)CC1 + N → C=CC1CCC(N)CC1 + CCC: ΔH 7.6 kcal/mol
  broken: C-C in C=CC1CCC(C(C)C)CC1 85.6, N-H in N 107.2
  formed: C-N in C=CC1CCC(N)CC1 86.8, C-H in CCC 98.4